A relaxed molecule: computed positions (Å); atoms in the order of the SMILES, hydrogens last

Positions:
F1 -1.236 1.682 0.947
C2 -0.926 0.858 -0.063
F3 -1.040 1.568 -1.194
F4 -1.849 -0.103 -0.097
C5 0.465 0.311 0.094
C6 0.684 -0.996 0.829
C7 0.809 -1.022 -0.456
Br8 1.180 -1.944 -1.996
H9 1.205 1.104 0.140
H10 0.709 -1.455 1.797

Bonds of each atom but hydrogen, with their lengths:
F1: C2 1.340
C2: F1 1.340, F3 1.340, F4 1.333, C5 1.503
F3: C2 1.340
F4: C2 1.333
C5: C2 1.503, C6 1.515, C7 1.482, H9 1.086
C6: C5 1.515, C7 1.291, H10 1.072
C7: C5 1.482, C6 1.291, Br8 1.833
Br8: C7 1.833

Double bond: C6=C7

SMILES: FC(F)(F)[C@H]1C=C1Br